**Calculated conformers (gas phase, atoms numbered as in the SMILES, hydrogens last, ±0.004 eV)**

**C#C/C=C/CO[C@H](C=C)C=O**

conformer	shape	relative energy (eV)
1	C3-C4-C5-O6 -2°; C4-C5-O6-C7 172°; C5-O6-C7-C8 -82°; O6-C7-C8-C9 -10°; O6-C7-C10-O11 -159°	0.000
2	C3-C4-C5-O6 7°; C4-C5-O6-C7 81°; C5-O6-C7-C8 -159°; O6-C7-C8-C9 -2°; O6-C7-C10-O11 -153°	0.003
3	C3-C4-C5-O6 -123°; C4-C5-O6-C7 -173°; C5-O6-C7-C8 -168°; O6-C7-C8-C9 -4°; O6-C7-C10-O11 -151°	0.029
4	C3-C4-C5-O6 6°; C4-C5-O6-C7 82°; C5-O6-C7-C8 -163°; O6-C7-C8-C9 136°; O6-C7-C10-O11 0°	0.038

**C=C(C)CO/C=C\N**

conformer	shape	relative energy (eV)
1	C1-C2-C4-O5 -129°; C2-C4-O5-C6 68°; C4-O5-C6-C7 171°; C6-C7-N8-H18 -145°	0.000
2	C1-C2-C4-O5 -4°; C2-C4-O5-C6 -79°; C4-O5-C6-C7 -167°; C6-C7-N8-H18 18°	0.023
3	C1-C2-C4-O5 -127°; C2-C4-O5-C6 -172°; C4-O5-C6-C7 -152°; C6-C7-N8-H18 17°	0.024
4	C1-C2-C4-O5 -124°; C2-C4-O5-C6 -172°; C4-O5-C6-C7 -146°; C6-C7-N8-H18 -145°	0.033
5	C1-C2-C4-O5 2°; C2-C4-O5-C6 -174°; C4-O5-C6-C7 -149°; C6-C7-N8-H18 -17°	0.041

19
C=C(C)CO/C=C\N conformer 1, 0.000 eV
C -0.052 -2.005 1.759
C 0.359 -1.487 0.601
C 0.051 -2.099 -0.730
C 1.189 -0.234 0.574
O 0.659 0.750 -0.306
C -0.542 1.276 0.106
C -1.051 2.327 -0.540
N -0.463 2.897 -1.674
H -0.619 -2.925 1.796
H 0.179 -1.523 2.700
H -0.541 -3.005 -0.619
H -0.496 -1.393 -1.355
H 0.972 -2.345 -1.262
H 2.182 -0.450 0.182
H 1.292 0.178 1.581
H -1.050 0.787 0.923
H -2.006 2.724 -0.234
H -0.567 3.897 -1.722
H 0.504 2.630 -1.777

19
C=C(C)CO/C=C\N conformer 2, 0.023 eV
C 1.682 -0.612 -0.846
C 1.151 0.608 -0.917
C 1.550 1.623 -1.945
C 0.103 1.087 0.049
O -0.337 0.111 0.969
C -1.249 -0.778 0.451
C -1.928 -1.575 1.277
N -1.722 -1.614 2.660
H 2.440 -0.924 -1.551
H 1.371 -1.314 -0.087
H 0.697 1.910 -2.562
H 1.919 2.534 -1.469
H 2.332 1.237 -2.594
H 0.509 1.905 0.646
H -0.753 1.489 -0.507
H -1.348 -0.823 -0.624
H -2.622 -2.292 0.867
H -1.233 -0.799 2.997
H -2.564 -1.774 3.188

19
C=C(C)CO/C=C\N conformer 3, 0.024 eV
C 0.482 -1.896 -2.054
C 0.082 -1.554 -0.829
C 0.404 -2.355 0.395
C -0.757 -0.334 -0.617
O -0.135 0.486 0.365
C -0.911 1.549 0.756
C -0.331 2.665 1.202
N 1.051 2.820 1.334
H 1.054 -2.798 -2.226
H 0.243 -1.285 -2.913
H 0.963 -3.252 0.140
H 0.988 -1.758 1.094
H -0.510 -2.648 0.914
H -0.878 0.223 -1.550
H -1.752 -0.624 -0.255
H -1.984 1.410 0.743
H -0.948 3.471 1.566
H 1.565 2.130 0.807
H 1.376 3.750 1.128

19
C=C(C)CO/C=C\N conformer 4, 0.033 eV
C -1.513 -0.210 -2.373
C -0.471 0.251 -1.680
C 0.036 1.655 -1.795
C 0.280 -0.649 -0.749
O 0.294 -0.058 0.546
C 1.104 -0.721 1.435
C 0.772 -0.778 2.725
N -0.441 -0.313 3.240
H -2.041 0.420 -3.076
H -1.858 -1.228 -2.255
H -0.551 2.227 -2.510
H -0.001 2.152 -0.827
H 1.080 1.660 -2.117
H 1.314 -0.766 -1.095
H -0.184 -1.637 -0.704
H 2.019 -1.149 1.046
H 1.442 -1.257 3.422
H -0.366 0.088 4.160
H -0.915 0.313 2.607

**COCCCCCS**

conformer	shape	relative energy (eV)
1	C1-O2-C3-C4 -180°; O2-C3-C4-C5 -63°; C3-C4-C5-C6 -178°; C4-C5-C6-C7 -180°; C5-C6-C7-S8 179°	0.000
2	C1-O2-C3-C4 179°; O2-C3-C4-C5 180°; C3-C4-C5-C6 180°; C4-C5-C6-C7 179°; C5-C6-C7-S8 178°	0.018
3	C1-O2-C3-C4 -180°; O2-C3-C4-C5 -179°; C3-C4-C5-C6 -180°; C4-C5-C6-C7 -175°; C5-C6-C7-S8 -68°	0.021
4	C1-O2-C3-C4 -179°; O2-C3-C4-C5 63°; C3-C4-C5-C6 175°; C4-C5-C6-C7 65°; C5-C6-C7-S8 178°	0.022
5	C1-O2-C3-C4 -180°; O2-C3-C4-C5 59°; C3-C4-C5-C6 64°; C4-C5-C6-C7 173°; C5-C6-C7-S8 70°	0.026

**CC(=O)CN(C)C(=O)CC(=O)O**

conformer	shape	relative energy (eV)
1	C1-C2-C4-N5 170°; C2-C4-N5-C6 84°; C4-N5-C7-O8 -9°; N5-C7-C9-C10 172°; C7-C9-C10-O11 -174°; hydrogen bond O12-H···O8 1.66 Å	0.000
2	C1-C2-C4-N5 173°; C2-C4-N5-C6 78°; C4-N5-C7-O8 -5°; N5-C7-C9-C10 159°; C7-C9-C10-O11 -163°; hydrogen bond O12-H···O8 1.67 Å	0.018
3	C1-C2-C4-N5 -171°; C2-C4-N5-C6 81°; C4-N5-C7-O8 167°; N5-C7-C9-C10 -172°; C7-C9-C10-O11 173°; hydrogen bond O12-H···O8 1.65 Å	0.052
4	C1-C2-C4-N5 36°; C2-C4-N5-C6 80°; C4-N5-C7-O8 3°; N5-C7-C9-C10 173°; C7-C9-C10-O11 -174°; hydrogen bond O12-H···O8 1.66 Å	0.080
5	C1-C2-C4-N5 -172°; C2-C4-N5-C6 -93°; C4-N5-C7-O8 12°; N5-C7-C9-C10 66°; C7-C9-C10-O11 -164°; hydrogen bond O12-H···O3 1.89 Å	0.100

**NC(=O)/C(O)=C\C(=O)Cc1ccccc1**

conformer	shape	relative energy (eV)
1	H16-N1-C2-O3 0°; N1-C2-C4-O5 179°; C2-C4-O5-H18 0°; C4-C6-C7-O8 2°; C6-C7-C9-C10 -70°; hydrogen bond N1-H···O8 1.70 Å; hydrogen bond O5-H···O3 1.81 Å	0.000
2	H16-N1-C2-O3 -180°; N1-C2-C4-O5 -180°; C2-C4-O5-H18 0°; C4-C6-C7-O8 -1°; C6-C7-C9-C10 69°; hydrogen bond N1-H···O8 1.69 Å; hydrogen bond O5-H···O3 1.80 Å	0.001
3	H16-N1-C2-O3 180°; N1-C2-C4-O5 -180°; C2-C4-O5-H18 0°; C4-C6-C7-O8 -1°; C6-C7-C9-C10 -177°; hydrogen bond N1-H···O8 1.70 Å; hydrogen bond O5-H···O3 1.81 Å	0.044

**O=C(c1ccc(Cl)cc1)[C@H]1CCC[C@H]2CSC[C@H]2CC1**

conformer	shape	relative energy (eV)
1	O1-C2-C3-C4 175°; O1-C2-C10-C11 -24°	0.000
2	O1-C2-C3-C4 -171°; O1-C2-C10-C11 -101°	0.065
3	O1-C2-C3-C4 -177°; O1-C2-C10-C11 -31°	0.065
4	O1-C2-C3-C4 -164°; O1-C2-C10-C11 -113°	0.081
5	O1-C2-C3-C4 160°; O1-C2-C10-C11 -14°	0.095